Calculated geometry (gas phase, Å, at the energy minimum)

**CC(=O)c1cnc(C=O)cn1, C7H6N2O2**

17
C7H6N2O2
C 0.233 -1.539 -0.065
C 0.597 -1.440 1.276
C 1.020 -2.636 2.055
O 1.078 -3.744 1.579
C -0.150 0.692 -0.108
C -0.937 1.763 -2.305
H -1.217 2.729 -2.709
N -0.143 -0.471 -0.765
H 1.278 -2.424 3.104
C -0.566 1.925 -0.861
C 0.214 0.788 1.237
H -1.756 1.052 -2.401
H -0.098 1.344 -2.858
H 0.250 -2.498 -0.565
H 0.195 1.747 1.735
O -0.585 2.993 -0.286
N 0.589 -0.279 1.937

Rotational constants (GHz): 3.494, 0.609, 0.520

**CC(=O)c1cnccn1, C6H6N2O**

15
C6H6N2O
H -0.249 2.649 -0.430
N 0.969 0.166 -0.198
C -0.642 -1.298 0.782
H -0.383 1.802 -1.950
C 1.885 -0.716 0.198
C -1.367 0.836 -0.321
C -0.298 -0.131 0.099
N 0.274 -2.179 1.180
H -1.678 -1.508 1.003
H -1.810 2.661 -1.300
H 2.300 -2.578 1.199
C 1.540 -1.876 0.883
O -2.527 0.596 -0.059
C -0.933 2.072 -1.051
H 2.918 -0.495 -0.034

Rotational constants (GHz): 3.842, 1.291, 0.972

**CC(C)(C)c1cnc(C#N)cn1, C9H11N3**

23
C9H11N3
H -2.229 -1.130 -0.060
N -0.912 1.046 0.470
C 0.564 2.183 1.941
C -0.200 -0.902 -0.790
H -1.605 -2.532 -0.944
H -1.499 0.373 -1.968
C -0.631 -0.266 -2.115
H 1.852 -1.239 -1.446
N 0.900 4.137 3.618
C 0.097 0.209 0.198
H -1.067 -2.218 0.709
H -0.888 -1.049 -2.829
H 0.174 0.334 -2.540
C 1.012 -1.797 -1.031
C 1.341 0.386 0.818
H 0.745 -2.573 -1.747
H 1.340 -2.290 -0.115
C 0.778 3.258 2.875
H 2.167 -0.277 0.612
C -0.680 2.026 1.334
C -1.350 -1.747 -0.233
H -1.493 2.705 1.556
N 1.585 1.364 1.686

Rotational constants (GHz): 2.630, 0.509, 0.470

**CC(C)(C)c1cnc(C(F)(F)F)cn1, C9H11F3N2**

25
C9H11F3N2
H -1.255 -1.363 2.208
C -1.245 -1.905 1.262
H 2.125 -1.582 0.603
N 0.982 0.344 -0.740
C -0.034 -1.537 0.410
C 0.033 2.513 -0.653
H -1.209 -2.970 1.492
H 0.816 -2.136 -1.493
H -2.182 -1.710 0.739
C -0.998 0.846 0.466
H 1.289 -2.907 1.428
C 1.248 -1.844 1.191
H -0.951 -2.153 -1.463
C 1.011 1.630 -1.085
N -0.975 2.131 0.125
H -1.817 0.538 1.097
C -0.054 -2.362 -0.880
H 1.826 1.957 -1.715
F 1.084 4.254 -1.826
C 0.042 3.970 -1.036
H -0.045 -3.425 -0.636
H 1.277 -1.284 2.126
F -1.066 4.306 -1.696
C -0.025 -0.066 0.038
F 0.125 4.757 0.037

Rotational constants (GHz): 1.806, 0.335, 0.318